**Reaction enthalpies from bond strengths, calculated (gas phase, 298.15 K, bond dissociation enthalpies in kcal/mol, machine-learned potential, ±0.5 kcal/mol)**

CN(C)C1CC(Cl)C1 + hydrogen, [H][H] → hydrogen chloride, Cl + dimethylaminocyclobutane, CN(C)C1CCC1: ΔH -12.4 kcal/mol
  broken: Cl-C in CN(C)C1CC(Cl)C1 86.9, H-H in hydrogen, [H][H] 104.1
  formed: Cl-H in hydrogen chloride, Cl 103.0, C-H in dimethylaminocyclobutane, CN(C)C1CCC1 100.4